Reaction thermochemistry, computed (isolated molecules, 298.15 K, machine-learned potential, ±3 kJ/mol)

{"reaction": "O=C(O)c1cccc(C=CCCO)c1 + Br -> O=C(O)c1cccc(C(Br)CCCO)c1", "heat_of_reaction_kj_per_mol": -55.9}
{"reaction": "O=C(O)c1cccc(C=CCCO)c1 -> C=CC=Cc1cccc(C(=O)O)c1 + O", "heat_of_reaction_kj_per_mol": 20.4}
{"reaction": "O=C(O)c1cccc(C=CCCO)c1 + C -> C=Cc1cccc(C(=O)O)c1 + CCCO", "heat_of_reaction_kj_per_mol": 26.6}
{"reaction": "O=C(O)c1cccc(C=CCCO)c1 + ClCl -> O=C(O)c1cc(C=CCCO)ccc1Cl + Cl", "heat_of_reaction_kj_per_mol": -98.7}
{"reaction": "O=C(O)c1cccc(C=CCCO)c1 + ClCl -> O=C(O)c1cccc(C=CCC(O)Cl)c1 + Cl", "heat_of_reaction_kj_per_mol": -144.2}
{"reaction": "O=C(O)c1cccc(C=CCCO)c1 + Cl -> O=C(O)c1cccc(CC(Cl)CCO)c1", "heat_of_reaction_kj_per_mol": -55.3}
{"reaction": "O=C(O)c1cccc(C=CCCO)c1 + C -> Cc1cccc(C=CCCO)c1 + O=CO", "heat_of_reaction_kj_per_mol": 41.7}
{"reaction": "O=C(O)c1cccc(C=CCCO)c1 + ClCl -> O=C(O)c1cc(Cl)cc(C=CCCO)c1 + Cl", "heat_of_reaction_kj_per_mol": -115.1}
{"reaction": "N#CCNC(=O)C(N)CS + ClCl -> N#CC(Cl)NC(=O)C(N)CS + Cl", "heat_of_reaction_kj_per_mol": -98.7}
{"reaction": "N#CCNC(=O)C(N)CS + O -> N#CCN + NC(CS)C(=O)O", "heat_of_reaction_kj_per_mol": 26.3}
{"reaction": "N#CCNC(=O)C(N)CS + C -> CC(N)C(=O)NCC#N + CS", "heat_of_reaction_kj_per_mol": 22.9}
{"reaction": "N#CCNC(=O)C(N)CS + O -> NC(=O)CNC(=O)C(N)CS", "heat_of_reaction_kj_per_mol": -79.8}
{"reaction": "N#CCNC(=O)C(N)CS + ClCl -> N#CCNC(=O)C(N)C(S)Cl + Cl", "heat_of_reaction_kj_per_mol": -110.7}
{"reaction": "N#CCNC(=O)C(N)CS + C -> CC(=O)NCC#N + NCCS", "heat_of_reaction_kj_per_mol": 37.3}
{"reaction": "CC(=O)CCCN(C)C + CO -> COC(C)(O)CCCN(C)C", "heat_of_reaction_kj_per_mol": -50.0}
{"reaction": "CC(=O)CCCN(C)C + [H][H] -> CC(O)CCCN(C)C", "heat_of_reaction_kj_per_mol": -58.7}
{"reaction": "CC(=O)CCCN(C)C + O -> CN(C)CCCC(C)(O)O", "heat_of_reaction_kj_per_mol": -35.6}
{"reaction": "CC(=O)CCCN(C)C + C -> CC=O + CCCCN(C)C", "heat_of_reaction_kj_per_mol": 49.0}
{"reaction": "CC(=O)CCCN(C)C + C -> CCC(C)=O + CCN(C)C", "heat_of_reaction_kj_per_mol": 18.5}
{"reaction": "CC(=O)CCCN(C)C + NO -> CC(CCCN(C)C)=NO + O", "heat_of_reaction_kj_per_mol": -36.9}
{"reaction": "CC(=O)CCCN(C)C + ClCl -> CC(=O)CC(Cl)CN(C)C + Cl", "heat_of_reaction_kj_per_mol": -128.6}
{"reaction": "CC(=O)CCCN(C)C + C#N -> CN(C)CCCC(C)(O)C#N", "heat_of_reaction_kj_per_mol": -66.1}
{"reaction": "O=C1CCC(Cl)CC1O -> O=C1CCC=CC1O + Cl", "heat_of_reaction_kj_per_mol": 71.7}
{"reaction": "O=C1CCC(Cl)CC1O + O -> OC1CC(Cl)CCC1(O)O", "heat_of_reaction_kj_per_mol": -36.9}
{"reaction": "O=C1CCC(Cl)CC1O + CN -> CN=C1CCC(Cl)CC1O + O", "heat_of_reaction_kj_per_mol": -7.7}
{"reaction": "O=C1CCC(Cl)CC1O + O -> O=C1CCC(O)CC1O + Cl", "heat_of_reaction_kj_per_mol": 20.7}
{"reaction": "O=C1CCC(Cl)CC1O -> O=C1CC=CCC1O + Cl", "heat_of_reaction_kj_per_mol": 63.4}
{"reaction": "O=C1CCC(Cl)CC1O -> O=C1CCC(Cl)CC1=O + [H][H]", "heat_of_reaction_kj_per_mol": 109.9}
{"reaction": "O=C1CCC(Cl)CC1O + ClCl -> O=C1CCC(Cl)CC1(O)Cl + Cl", "heat_of_reaction_kj_per_mol": -137.4}
{"reaction": "O=C1CCC(Cl)CC1O + C#N -> N#CC1(O)CCC(Cl)CC1O", "heat_of_reaction_kj_per_mol": -55.0}